Calculated vibrations (gas phase, harmonic):

**CO[C@@]1(COCN)OC[C@@H]2CN[C@@]2(P(C)C)[C@@H]1CN, C12H26N3O3P**

Frequencies (harmonic, cm-1): 40, 58, 75, 103, 124, 125, 143, 154, 169, 187, 201, 209, 216, 226, 233, 248, 258, 280, 288, 290, 306, 332, 334, 353, 374, 388, 416, 432, 442, 468, 501, 541, 554, 592, 607, 683, 694, 718, 748, 763, 813, 829, 839, 856, 874, 883, 906, 918, 922, 940, 948, 964, 974, 1002, 1020, 1037, 1053, 1061, 1084, 1096, 1105, 1124, 1132, 1149, 1158, 1167, 1169, 1186, 1191, 1224, 1228, 1254, 1264, 1281, 1285, 1295, 1305, 1314, 1322, 1328, 1338, 1360, 1383, 1386, 1396, 1413, 1427, 1435, 1438, 1470, 1478, 1478, 1481, 1494, 1497, 1502, 1516, 1524, 1525, 1528, 1530, 1655, 1658, 2980, 3014, 3016, 3024, 3034, 3035, 3042, 3052, 3075, 3085, 3093, 3095, 3101, 3109, 3115, 3118, 3132, 3139, 3142, 3144, 3147, 3489, 3526, 3537, 3582, 3621
Zero-point energy: 10.770 eV
Entropy at 298.15 K (vibrations below 60 cm^-1 counted as 60): 605.1 J/(mol K)
Rotational constants (GHz): 0.509, 0.292, 0.264

**CO[C@@]1(COCN)OC[C@@H]2CN[C@]2(P(C)C)[C@@H]1CN, C12H26N3O3P**

Frequencies (harmonic, cm-1): 40, 57, 68, 78, 91, 119, 138, 150, 162, 178, 192, 204, 211, 224, 230, 249, 255, 263, 276, 283, 285, 302, 320, 330, 337, 352, 362, 389, 395, 434, 516, 556, 606, 611, 627, 689, 696, 716, 739, 803, 821, 839, 840, 868, 870, 884, 905, 912, 935, 946, 957, 968, 979, 1001, 1017, 1033, 1047, 1069, 1080, 1095, 1110, 1115, 1135, 1151, 1158, 1178, 1179, 1184, 1188, 1207, 1226, 1232, 1262, 1278, 1299, 1310, 1314, 1321, 1334, 1335, 1350, 1364, 1374, 1391, 1393, 1401, 1404, 1429, 1449, 1453, 1466, 1468, 1476, 1484, 1505, 1510, 1512, 1516, 1518, 1528, 1540, 1665, 1678, 3004, 3011, 3020, 3025, 3026, 3029, 3033, 3035, 3039, 3048, 3072, 3075, 3076, 3088, 3093, 3100, 3109, 3113, 3137, 3141, 3153, 3497, 3524, 3530, 3579, 3611
Zero-point energy: 10.735 eV
Entropy at 298.15 K (vibrations below 60 cm^-1 counted as 60): 620.0 J/(mol K)
Rotational constants (GHz): 0.552, 0.257, 0.213

**CO[C@@]1(COc2ccccc2)CCCCCCN1, C15H23NO2**

Frequencies (harmonic, cm-1): 24, 38, 71, 78, 130, 144, 164, 172, 202, 219, 227, 249, 264, 281, 301, 323, 357, 399, 420, 430, 468, 492, 504, 514, 573, 599, 622, 650, 702, 718, 764, 768, 790, 813, 827, 830, 853, 874, 899, 903, 912, 960, 978, 997, 1011, 1015, 1035, 1045, 1054, 1067, 1088, 1102, 1109, 1134, 1138, 1154, 1171, 1184, 1186, 1192, 1195, 1202, 1230, 1274, 1276, 1291, 1298, 1300, 1321, 1328, 1339, 1359, 1364, 1381, 1394, 1399, 1402, 1411, 1430, 1478, 1479, 1487, 1491, 1491, 1494, 1499, 1500, 1506, 1513, 1523, 1531, 1538, 1638, 1653, 3000, 3009, 3020, 3024, 3028, 3031, 3043, 3045, 3059, 3061, 3074, 3078, 3082, 3084, 3086, 3112, 3132, 3184, 3191, 3203, 3211, 3222, 3571
Zero-point energy: 9.903 eV
Entropy at 298.15 K (vibrations below 60 cm^-1 counted as 60): 543.7 J/(mol K)
Rotational constants (GHz): 0.855, 0.209, 0.196